Calculated vibrations (gas phase, harmonic):

CC(C)(C)[C@@H]1CCC[C@@H]2CC[C@@H]21, C12H22

Vibrational wavenumbers, cm⁻¹: 52, 108, 176, 188, 225, 232, 268, 286, 290, 312, 323, 349, 367, 392, 432, 447, 470, 549, 600, 672, 752, 782, 810, 858, 893, 911, 915, 944, 946, 950, 956, 963, 968, 998, 1004, 1045, 1051, 1072, 1079, 1117, 1137, 1162, 1182, 1200, 1214, 1244, 1255, 1261, 1264, 1274, 1284, 1290, 1312, 1341, 1348, 1367, 1371, 1379, 1397, 1400, 1401, 1408, 1428, 1483, 1488, 1490, 1493, 1494, 1496, 1502, 1512, 1514, 1516, 1526, 2961, 3015, 3019, 3022, 3026, 3026, 3036, 3047, 3054, 3060, 3064, 3072, 3076, 3085, 3093, 3098, 3102, 3107, 3109, 3114, 3123, 3128
Zero-point energy: 8.655 eV
Entropy at 298.15 K (vibrations below 60 cm^-1 counted as 60): 441.5 J/(mol K)
Rotational constants (GHz): 1.472, 0.729, 0.588

CC(C)(C)[C@@H]1CCC[C@@H]2CC[C@H]21, C12H22

Vibrational wavenumbers, cm⁻¹: 31, 116, 165, 198, 215, 238, 266, 272, 287, 299, 332, 340, 384, 385, 422, 457, 472, 517, 544, 622, 773, 793, 799, 868, 878, 887, 921, 938, 948, 949, 956, 978, 982, 990, 1032, 1040, 1046, 1082, 1107, 1131, 1149, 1162, 1179, 1206, 1217, 1238, 1246, 1261, 1263, 1273, 1287, 1291, 1309, 1332, 1338, 1351, 1375, 1378, 1399, 1402, 1413, 1425, 1429, 1486, 1487, 1490, 1491, 1492, 1495, 1503, 1508, 1513, 1515, 1526, 2976, 2991, 3005, 3018, 3023, 3023, 3024, 3027, 3032, 3054, 3057, 3069, 3076, 3084, 3093, 3097, 3101, 3111, 3112, 3114, 3122, 3124
Zero-point energy: 8.643 eV
Entropy at 298.15 K (vibrations below 60 cm^-1 counted as 60): 443.0 J/(mol K)
Rotational constants (GHz): 1.375, 0.742, 0.559

CC(C)(C)[C@@H]1CCC[C@@H]2CCC[C@@H]2C1, C14H26

Vibrational wavenumbers, cm⁻¹: 24, 58, 112, 142, 165, 213, 232, 247, 253, 275, 284, 309, 332, 345, 360, 392, 400, 433, 468, 498, 509, 532, 573, 596, 730, 773, 841, 855, 868, 875, 900, 913, 938, 946, 950, 954, 959, 974, 1005, 1017, 1031, 1037, 1044, 1062, 1085, 1094, 1111, 1126, 1155, 1170, 1203, 1208, 1237, 1243, 1253, 1256, 1266, 1280, 1302, 1304, 1316, 1330, 1341, 1345, 1350, 1361, 1368, 1381, 1388, 1396, 1400, 1402, 1403, 1410, 1429, 1480, 1486, 1489, 1491, 1492, 1493, 1496, 1496, 1509, 1512, 1515, 1520, 1528, 2972, 3001, 3008, 3010, 3016, 3017, 3022, 3024, 3025, 3027, 3029, 3032, 3037, 3054, 3059, 3074, 3087, 3088, 3092, 3094, 3098, 3100, 3102, 3111, 3116, 3118
Zero-point energy: 10.245 eV
Entropy at 298.15 K (vibrations below 60 cm^-1 counted as 60): 487.3 J/(mol K)
Rotational constants (GHz): 1.212, 0.424, 0.351